Calculated positions (Å) and forces (kJ/mol/Å, ±0.9), distorted molecules. Atoms in the order of the SMILES, hydrogens last

## C#C/C=C\OOC

Energy above the relaxed shape: 291.9 kJ/mol

atom	x (Å)	y (Å)	z (Å)	Fx (kJ/mol/Å)	Fy (kJ/mol/Å)	Fz (kJ/mol/Å)
C1	-1.286	2.672	1.660	402.0	-1086.5	-1962.4
C2	-1.111	1.919	0.598	-179.7	432.2	462.5
C3	-1.177	1.347	-0.729	551.6	-320.8	346.7
C4	-0.211	0.376	-1.034	-103.9	275.0	411.5
O5	0.722	0.044	-0.036	7.4	-85.7	-192.8
O6	1.614	-1.096	-0.669	-95.9	172.3	13.0
C7	1.354	-2.149	0.168	-480.9	32.6	202.8
H8	-1.462	3.030	2.410	-298.5	658.4	1383.3
H9	-1.779	1.606	-1.464	-288.5	140.4	-278.9
H10	-0.107	-0.124	-1.907	27.2	-133.7	-245.8
H11	1.753	-3.026	-0.138	194.4	-223.8	-147.6
H12	1.608	-1.976	1.196	41.9	33.6	40.6
H13	0.181	-2.468	0.220	223.0	106.2	-32.9

## CO/C=C\CC(C)=O

Energy above the relaxed shape: 465.3 kJ/mol

atom	x (Å)	y (Å)	z (Å)	Fx (kJ/mol/Å)	Fy (kJ/mol/Å)	Fz (kJ/mol/Å)
C1	2.686	0.242	-1.061	797.5	244.4	-132.4
O2	1.662	-0.047	-0.434	-1083.4	-252.6	714.0
C3	0.599	-0.941	-0.929	396.4	253.7	-644.2
C4	-0.615	-1.331	-0.540	459.6	382.6	589.9
C5	-0.969	-1.040	0.926	87.5	60.5	142.2
C6	-1.887	0.237	1.037	200.1	-295.0	-163.4
C7	-1.489	1.598	0.866	523.2	61.2	249.8
O8	-3.009	-0.055	1.052	-582.8	-71.0	64.5
H9	3.612	0.871	-0.293	-295.6	-125.2	-205.1
H10	2.465	0.820	-1.937	67.2	38.5	-85.1
H11	3.206	-0.662	-1.161	163.2	-109.7	-157.1
H12	0.974	-0.875	-2.217	-158.8	-110.8	345.2
H13	-1.213	-1.861	-1.076	-323.7	-289.4	-342.5
H14	-0.088	-0.741	1.532	16.3	-62.7	-68.8
H15	-1.424	-1.935	1.477	19.8	148.1	-96.7
H16	-1.053	1.809	1.997	-106.3	27.4	-258.2
H17	-2.231	2.271	0.526	-61.2	43.1	-5.5
H18	-0.528	1.564	0.252	-118.8	56.8	53.4

## CC(=O)C/C=C/C=C/CC(=O)O

Energy above the relaxed shape: 839.1 kJ/mol

atom	x (Å)	y (Å)	z (Å)	Fx (kJ/mol/Å)	Fy (kJ/mol/Å)	Fz (kJ/mol/Å)
C1	2.055	3.065	-1.054	70.1	-1126.3	191.5
C2	1.898	2.246	-2.363	52.1	178.5	-85.5
O3	1.626	2.804	-3.439	16.5	-84.8	167.3
C4	2.188	0.804	-2.330	-308.2	587.6	1833.0
C5	0.762	0.132	-1.573	-41.3	527.4	-1174.9
C6	0.570	-0.473	-0.514	168.2	-51.4	275.6
C7	-0.650	-0.934	-0.073	-221.2	303.5	-816.3
C8	-0.795	-1.472	0.992	113.2	-686.4	1192.8
C9	-1.949	-2.121	1.502	-907.4	-12.2	146.1
C10	-2.584	-1.692	2.997	1223.3	222.8	-591.3
O11	-1.694	-1.068	3.569	-239.1	20.5	204.2
O12	-3.687	-2.093	3.268	-464.8	-384.7	-208.3
H13	1.899	3.936	-1.223	-283.4	1012.4	-180.4
H14	1.439	2.558	-0.199	110.6	118.9	-147.3
H15	3.094	3.069	-0.801	77.5	-64.5	42.0
H16	2.760	0.425	-1.465	103.3	62.1	-108.3
H17	2.180	0.397	-3.066	60.9	-814.0	-1497.3
H18	-0.054	0.335	-2.489	144.9	-76.8	271.0
H19	1.496	-0.391	-0.017	59.0	-96.5	203.9
H20	-1.597	-0.899	-0.748	186.2	35.2	85.7
H21	0.007	-1.862	1.829	-82.3	186.4	-238.3
H22	-3.035	-1.906	0.987	256.8	-27.0	-11.4
H23	-2.108	-3.177	1.683	125.9	-67.7	-73.6
H24	-3.887	-1.638	3.996	-221.1	236.9	519.3